**Stick-man cut from silver chloride, Ag24Cl24, calculated**

Root-mean-square spreads of the atoms along three axes (Å): as cut 6.9 × 3.2 × 1.3, relaxed 4.5 × 2.5 × 2.0

Energy released: 23.1 eV, ±2%

As cut (Å):
Ag (-8.11, -0.03, 8.12); Ag (-5.40, -2.69, -8.11); Ag (-5.40, -2.72, 8.10); Cl (-5.38, -0.00, -8.11); Ag (-5.41, 0.03, -5.40); Ag (-5.43, 0.01, 5.39); Cl (-5.44, 0.00, 8.10); Cl (-2.69, -2.72, -8.11); Ag (-2.71, -2.71, -5.42); Cl (-2.73, -2.71, -2.71); Ag (-2.73, -2.69, 5.40); Cl (-2.67, -2.68, 8.11); Ag (-2.72, -2.73, 10.78); Ag (-2.71, -0.00, -8.10); Cl (-2.69, 0.01, -5.39); Ag (-2.71, -0.02, -2.70); Cl (-2.71, -0.00, 0.01); Ag (-2.72, -0.02, 2.67); Cl (-2.68, 0.01, 5.39); Ag (-2.69, 0.00, 8.07); Cl (-2.70, -0.00, 10.79); Cl (-0.02, -2.69, -5.44); Ag (0.03, -2.71, -2.69); Cl (0.05, -2.67, -0.01); Ag (-0.01, -2.71, 2.67); Cl (0.02, -2.70, 5.43); Ag (0.01, -2.71, 8.09); Cl (0.01, -2.71, 10.79); Ag (0.01, -0.00, -5.41); Cl (0.02, 0.02, -2.70); Ag (0.01, 0.01, 0.02); Cl (-0.01, -0.00, 2.70); Ag (-0.01, 0.05, 5.41); Cl (0.00, 0.01, 8.08); Ag (0.02, 0.01, 10.78); Cl (2.71, -2.70, -8.09); Ag (2.71, -2.76, -5.42); Cl (2.70, -2.69, 8.09); Cl (2.72, 0.00, -10.78); Ag (2.69, -0.01, -8.11); Cl (2.71, -0.02, -5.39); Ag (2.71, -0.04, -2.72); Cl (2.66, -0.00, 5.42); Ag (2.71, 0.03, 8.13); Cl (2.69, 0.02, 10.79); Cl (5.40, 0.00, -8.10); Cl (5.39, -0.01, 8.11); Ag (5.36, -0.01, 10.79)

Relaxed (Å):
Ag -1.67 -4.82 3.80
Ag -4.23 -0.58 -4.18
Ag -3.07 -2.55 5.69
Cl -6.06 -1.12 -2.78
Ag -5.49 0.18 -0.88
Ag -1.12 -0.81 3.46
Cl -2.66 1.17 3.88
Cl -2.66 0.24 -5.84
Ag -2.49 -0.26 -1.75
Cl -1.86 -0.88 0.77
Ag 2.36 -1.91 2.37
Cl -2.65 -5.33 5.99
Ag -1.08 -4.31 7.44
Ag -2.08 1.87 -4.03
Cl -3.52 2.02 -1.84
Ag -2.88 1.94 1.10
Cl -5.28 1.19 1.31
Ag -4.21 -0.70 2.49
Cl -3.69 -2.92 3.36
Ag -2.15 0.24 6.08
Cl -2.80 -1.44 7.82
Cl -2.20 -2.46 -2.89
Ag 0.19 -2.07 -2.23
Cl 1.70 -1.61 -0.32
Ag -0.22 -2.83 0.88
Cl -0.39 -5.12 1.72
Ag 1.88 -3.53 6.99
Cl 0.45 -3.44 9.08
Ag 1.04 3.08 -4.34
Cl -0.61 2.90 0.76
Ag 0.46 0.64 0.22
Cl 1.34 0.21 2.90
Ag 1.37 -4.94 3.47
Cl -0.03 -2.65 4.83
Ag -0.01 -1.28 8.02
Cl 1.31 -2.27 -4.66
Ag -0.85 -1.18 -4.99
Cl 2.47 -5.51 5.58
Cl -1.00 4.25 -3.90
Ag 2.13 -0.03 -4.62
Cl 0.05 0.80 -2.56
Ag -0.96 3.41 -1.59
Cl 3.65 -3.94 2.25
Ag 3.74 -3.19 4.57
Cl 0.23 0.90 6.99
Cl 3.10 2.11 -4.94
Cl 3.65 -1.69 6.46
Ag 1.69 -0.47 5.41